**Calculated vibrations of C[Si](C)(C)[C@@H]1O[C@H]1[N+](=O)[O-], C5H11NO3Si (gas phase, harmonic)**

Frequencies (harmonic, cm-1): 33, 65, 72, 113, 148, 160, 166, 178, 188, 198, 240, 262, 306, 376, 492, 605, 664, 682, 708, 708, 728, 751, 776, 786, 824, 870, 871, 896, 936, 975, 1123, 1153, 1254, 1286, 1294, 1294, 1301, 1397, 1413, 1458, 1460, 1462, 1470, 1471, 1479, 1628, 3030, 3031, 3032, 3113, 3114, 3116, 3116, 3117, 3117, 3120, 3205
Zero-point energy: 101.3 kcal/mol
Entropy at 298.15 K (vibrations below 60 cm^-1 counted as 60): 471.5 J/(mol K)
Rotational constants (GHz): 2.089, 0.602, 0.581